Calculated proton affinities of CNc1ncccc1F (gas phase, 298.15 K, machine-learned potential, ±0.02 eV)

ion formed: atom, proton affinity (eV)
CNc1[nH+]cccc1F: N, 9.784
C[NH2+]c1ncccc1F: N, 9.187